Isomers of C13H22ClNO (computed, gas phase, 298.15 K, ±0.7 kcal/mol):

{"isomer": "CC(C)[C@]12CCC[C@H]1CC[C@@H](Cl)[C@@H]2/C=N/O", "relative_enthalpy_kcal_per_mol": 24.5}
{"isomer": "Cl[C@H]1CO[C@H]2[C@H]3CCCC[C@H]3CCN[C@@H]2C1", "relative_enthalpy_kcal_per_mol": 0.0}